**Tautomeric equilibria, computed (gas phase, 298.15 K, ±0.6 kcal/mol)**

tautomer A	tautomer B	ΔH (A to B) (kcal/mol)	ΔG (A to B) (kcal/mol)	B at equilibrium (%)
CC(=O)c1cc2cccc(CN)c2[nH]1	CC(O)=C1C=c2cccc(CN)c2=N1	23.7	24.1	<1
CC(=O)c1cc2cccc(CN)c2[nH]1	CC(=O)C1C=c2cccc(CN)c2=N1	34.0	33.9	<1
CC(=O)c1cc2cccc(CN)c2[nH]1	C=C(O)c1cc2cccc(CN)c2[nH]1	14.5	15.1	<1
CC(=O)c1cc2cccc(CN)c2[nH]1	C=C(O)C1C=c2cccc(CN)c2=N1	45.7	46.1	<1